## Computed conformers (gas phase, atoms numbered as in the SMILES, hydrogens last, ±0.004 eV)

### C[Si](C)(C)/C=C\C=C/[C@@H]1CO1

conformer: shape | energy above the lowest (eV)
- 1: C1-Si2-C5-C6 -60°; C5-C6-C7-C8 178°; C7-C8-C9-C10 -148° | 0.000
- 2: C1-Si2-C5-C6 -180°; C5-C6-C7-C8 -180°; C7-C8-C9-C10 73° | 0.067
- 3: C1-Si2-C5-C6 179°; C5-C6-C7-C8 -176°; C7-C8-C9-C10 57° | 0.068
- 4: C1-Si2-C5-C6 -180°; C5-C6-C7-C8 179°; C7-C8-C9-C10 91° | 0.069
- 5: C1-Si2-C5-C6 130°; C5-C6-C7-C8 59°; C7-C8-C9-C10 -148° | 0.112

### C[Si](C)(C)/C=C/C=C/C=O

- 1: C1-Si2-C5-C6 -180°; C5-C6-C7-C8 180°; C7-C8-C9-O10 -180° | 0.000
- 2: C1-Si2-C5-C6 119°; C5-C6-C7-C8 -180°; C7-C8-C9-O10 0° | 0.034
- 3: C1-Si2-C5-C6 -1°; C5-C6-C7-C8 22°; C7-C8-C9-O10 179° | 0.077
- 4: C1-Si2-C5-C6 180°; C5-C6-C7-C8 -180°; C7-C8-C9-O10 0° | 0.083
- 5: C1-Si2-C5-C6 116°; C5-C6-C7-C8 22°; C7-C8-C9-O10 -2° | 0.167